# Calculated heats of reaction (isolated molecules, 298.15 K, ±1.8 to 4 kJ/mol)

reaction                                                     type                                           ΔH (kJ/mol)  ΔG (kJ/mol)
CC(=O)CC(O)CN + CN = CN=C(C)CC(O)CN + O                      imine formation with methylamine               -6           0
CN1CCOC(C#N)C1 + C = C#N + CC1CN(C)CCO1                      exchange of groups with methane                15           14
C=Cc1oc(OC)cc1Cc1ccccc1 + Cl = COc1cc(Cc2ccccc2)c(C(C)Cl)o1  addition of hydrogen chloride to the C=C bond  -51          -7
OCc1ccoc1 = O=Cc1ccoc1 + [H][H]                              loss of hydrogen from the alcohol              59           25
ClC1C=N1 + ClCl = ClC1(Cl)C=N1 + Cl                          chlorination of a saturated carbon             -109         -107
C=C(C)C(C)Br + Cl = CC(Br)C(C)CCl                            addition of hydrogen chloride to the C=C bond  -56          -10
CNC1CC(C(=O)OC)NC1N + C = CNC1CC(C)NC1N + COC=O              exchange of groups with methane                37           28
C[Si](C)(C)OC=CS + Br = C[Si](C)(C)OCC(S)Br                  addition of hydrogen bromide to the C=C bond   -46          2